Enthalpies of homolysis of C=Cc1ccnc(N)n1, calculated (gas phase, 298.15 K, ±2 kJ/mol)

bond	radicals formed	enthalpy of homolysis (kJ/mol)
N-H	C=Cc1ccnc([NH])n1 + hydrogen atom, [H]	435.3
C-H	C=Cc1c[c]nc(N)n1 + hydrogen atom, [H]	446.0
C-H	C=[C]c1ccnc(N)n1 + hydrogen atom, [H]	448.2
C-N	C=Cc1ccn[c]n1 + amino radical, [NH2]	463.9
C-H	[CH]=Cc1ccnc(N)n1 + hydrogen atom, [H]	467.0
C-C	vinyl radical, [CH]=C + Nc1n[c]ccn1	468.9
C-H	C=Cc1[c]cnc(N)n1 + hydrogen atom, [H]	483.3